Conformers, computed (isolated molecules, atoms numbered as in the SMILES, hydrogens last, machine-learned potential, ±0.004 eV):

O=[N+]([O-])C1CCN(Br)CC1

| conformer | shape | ΔE (eV) |
| --- | --- | --- |
| 1 | O1-N2-C4-C5 60°; N2 on C4 equatorial; Br8 on N7 equatorial | 0.000 |
| 2 | O1-N2-C4-C5 120°; N2 on C4 equatorial; Br8 on N7 axial | 0.046 |
| 3 | O1-N2-C4-C5 -117° | 0.272 |
| 4 | O1-N2-C4-C5 -150° | 0.301 |

O=C([C@@H]1CCNCCO1)[C@@]12COCN[C@@H]1NCS2

| conformer | shape | ΔE (eV) |
| --- | --- | --- |
| 1 | O1-C2-C3-C4 33°; O1-C2-C10-C11 -8°; C2 on C10 equatorial; S18 on C10 axial; N16 on C15 equatorial; hydrogen bond N16-H···O9 2.08 Å | 0.000 |
| 2 | O1-C2-C3-C4 -52°; O1-C2-C10-C11 -124°; C2 on C10 equatorial; S18 on C10 axial; N16 on C15 equatorial | 0.027 |
| 3 | O1-C2-C3-C4 109°; O1-C2-C10-C11 -66°; C2 on C10 equatorial; S18 on C10 axial; N16 on C15 equatorial | 0.076 |
| 4 | O1-C2-C3-C4 21°; O1-C2-C10-C11 59°; C2 on C10 equatorial; S18 on C10 axial; N16 on C15 equatorial | 0.102 |

O=C([C@@H]1CCNCCO1)[C@]12COCN[C@H]1NCS2

| conformer | shape | ΔE (eV) |
| --- | --- | --- |
| 1 | O1-C2-C3-C4 -56°; O1-C2-C10-C11 122°; C2 on C10 equatorial; S18 on C10 axial; N16 on C15 equatorial | 0.000 |
| 2 | O1-C2-C3-C4 35°; O1-C2-C10-C11 126°; C2 on C10 equatorial; S18 on C10 axial; N16 on C15 equatorial | 0.015 |
| 3 | O1-C2-C3-C4 31°; O1-C2-C10-C11 128°; C2 on C10 equatorial; S18 on C10 axial; N16 on C15 equatorial | 0.032 |
| 4 | O1-C2-C3-C4 89°; O1-C2-C10-C11 138°; C2 on C10 equatorial; S18 on C10 axial; N16 on C15 equatorial; hydrogen bond N16-H···O1 2.28 Å | 0.155 |

COC(=O)c1cc(C(F)F)cc2ccc(F)cc12

| conformer | shape | ΔE (eV) |
| --- | --- | --- |
| 1 | C1-O2-C3-O4 -2°; O2-C3-C5-C6 -17°; C6-C7-C8-F9 -52° | 0.000 |
| 2 | C1-O2-C3-O4 0°; O2-C3-C5-C6 -154°; C6-C7-C8-F9 177° | 0.053 |
| 3 | C1-O2-C3-O4 0°; O2-C3-C5-C6 -161°; C6-C7-C8-F9 -177° | 0.060 |

CNC[Si@@](C)(c1nnc[nH]1)[C@@H](/C=N/O)C(C)=O

| conformer | shape | ΔE (eV) |
| --- | --- | --- |
| 1 | C1-N2-C3-Si4 -179°; N2-C3-Si4-C5 -171°; C3-Si4-C6-N7 -83°; C3-Si4-C11-C12 -175°; Si4-C11-C12-N13 -97°; hydrogen bond N10-H···O17 1.92 Å | 0.000 |
| 2 | C1-N2-C3-Si4 179°; N2-C3-Si4-C5 60°; C3-Si4-C6-N7 -91°; C3-Si4-C11-C12 -169°; Si4-C11-C12-N13 -95°; hydrogen bond N10-H···O17 1.98 Å | 0.004 |
| 3 | C1-N2-C3-Si4 -176°; N2-C3-Si4-C5 177°; C3-Si4-C6-N7 -8°; C3-Si4-C11-C12 42°; Si4-C11-C12-N13 83°; hydrogen bond N10-H···O17 2.10 Å | 0.019 |
| 4 | C1-N2-C3-Si4 -179°; N2-C3-Si4-C5 -67°; C3-Si4-C6-N7 155°; C3-Si4-C11-C12 46°; Si4-C11-C12-N13 -97°; hydrogen bond N10-H···N2 2.11 Å | 0.047 |

CNC[Si@@](C)(c1nnc[nH]1)[C@H](/C=N/O)C(C)=O

| conformer | shape | ΔE (eV) |
| --- | --- | --- |
| 1 | C1-N2-C3-Si4 178°; N2-C3-Si4-C5 -168°; C3-Si4-C6-N7 -165°; C3-Si4-C11-C12 47°; Si4-C11-C12-N13 89°; hydrogen bond N2-H···O17 2.13 Å; hydrogen bond N10-H···N2 2.08 Å | 0.000 |
| 2 | C1-N2-C3-Si4 178°; N2-C3-Si4-C5 -169°; C3-Si4-C6-N7 -162°; C3-Si4-C11-C12 50°; Si4-C11-C12-N13 25°; hydrogen bond N2-H···O17 2.16 Å; hydrogen bond N10-H···N2 2.07 Å | 0.041 |
| 3 | C1-N2-C3-Si4 178°; N2-C3-Si4-C5 -168°; C3-Si4-C6-N7 -166°; C3-Si4-C11-C12 -76°; Si4-C11-C12-N13 101°; hydrogen bond N10-H···N2 2.12 Å | 0.112 |
| 4 | C1-N2-C3-Si4 -178°; N2-C3-Si4-C5 -69°; C3-Si4-C6-N7 158°; C3-Si4-C11-C12 53°; Si4-C11-C12-N13 91°; hydrogen bond N10-H···N2 2.14 Å | 0.114 |
| 5 | C1-N2-C3-Si4 70°; N2-C3-Si4-C5 -86°; C3-Si4-C6-N7 167°; C3-Si4-C11-C12 -72°; Si4-C11-C12-N13 103°; hydrogen bond N10-H···N2 2.07 Å | 0.183 |